Bond lengths and angles (calculated, isolated molecules, atoms numbered as in the SMILES, hydrogens last)

O[C@@H](c1cnc2cnncc2n1)[C@H]1CCC[C@@H]2CCO[C@@H]21:

bond: length (Å)
O1-C2: 1.407
C2-C3: 1.504
C3:C4: 1.431
C4:N5: 1.307
N5:C6: 1.363
C6:C7: 1.416
C7:N8: 1.310
N8:N9: 1.365
N9:C10: 1.309
C10:C11: 1.416
C11:N12: 1.361
C2-C13: 1.539
C13-C14: 1.524
C14-C15: 1.524
C15-C16: 1.524
C16-C17: 1.525
C17-C18: 1.527
C18-C19: 1.524
C19-O20: 1.434
O20-C21: 1.429
N12:C3: 1.310
C21-C13: 1.530
C11:C6: 1.392
C21-C17: 1.528
O1-H22: 0.966
C2-H23: 1.094
C4-H24: 1.084
C7-H25: 1.082
C10-H26: 1.082
C13-H27: 1.097
C14-H28: 1.093
C14-H29: 1.092
C15-H30: 1.090
C15-H31: 1.093
C16-H32: 1.093
C16-H33: 1.092
C17-H34: 1.093
C18-H35: 1.088
C18-H36: 1.091
C19-H37: 1.089
C19-H38: 1.092
C21-H39: 1.091

angle: value (degrees)
O1-C2-C3: 111.0
O1-C2-C13: 111.0
C3-C2-C13: 110.4
C2-C3-C4: 120.3
C2-C3-N12: 117.9
C4-C3-N12: 121.7
C3-C4-N5: 123.3
C4-N5-C6: 115.0
N5-C6-C7: 121.2
N5-C6-C11: 122.2
C7-C6-C11: 116.7
C6-C7-N8: 123.7
C7-N8-N9: 119.6
N8-N9-C10: 119.8

CP(C)[C@@H]1C[C@@H]1CN:

bond: length (Å)
C1-P2: 1.837
P2-C3: 1.839
P2-C4: 1.816
C4-C5: 1.514
C5-C6: 1.495
C6-C7: 1.502
C7-N8: 1.462
C6-C4: 1.515
C1-H9: 1.090
C1-H10: 1.091
C1-H11: 1.089
C3-H12: 1.090
C3-H13: 1.090
C3-H14: 1.091
C4-H15: 1.086
C5-H16: 1.079
C5-H17: 1.082
C6-H18: 1.082
C7-H19: 1.091
C7-H20: 1.095
N8-H21: 1.012
N8-H22: 1.012

angle: value (degrees)
C1-P2-C3: 98.7
C1-P2-C4: 98.9
C3-P2-C4: 99.2
P2-C4-C5: 119.1
P2-C4-C6: 122.1
C5-C4-C6: 59.1
C4-C5-C6: 60.5
C5-C6-C7: 119.4
C5-C6-C4: 60.4
C7-C6-C4: 121.2
C6-C7-N8: 110.4

CP(C)[C@@H]1C[C@H]1CN:

bond: length (Å)
C1-P2: 1.837
P2-C3: 1.838
P2-C4: 1.811
C4-C5: 1.513
C5-C6: 1.495
C6-C7: 1.507
C7-N8: 1.460
C6-C4: 1.509
C1-H9: 1.091
C1-H10: 1.090
C1-H11: 1.089
C3-H12: 1.090
C3-H13: 1.090
C3-H14: 1.092
C4-H15: 1.087
C5-H16: 1.080
C5-H17: 1.081
C6-H18: 1.084
C7-H19: 1.092
C7-H20: 1.091
N8-H21: 1.013
N8-H22: 1.012

angle: value (degrees)
C1-P2-C3: 99.1
C1-P2-C4: 99.6
C3-P2-C4: 99.3
P2-C4-C5: 118.6
P2-C4-C6: 119.0
C5-C4-C6: 59.3
C4-C5-C6: 60.2
C5-C6-C7: 120.0
C5-C6-C4: 60.5
C7-C6-C4: 118.5
C6-C7-N8: 115.4

CC(C)(CC(F)(F)F)[N+](=O)[O-]:

bond: length (Å)
C1-C2: 1.525
C2-C3: 1.516
C2-C4: 1.527
C4-C5: 1.509
C5-F6: 1.336
C5-F7: 1.340
C5-F8: 1.337
C2-N9: 1.534
N9=O10: 1.221
N9-O11: 1.217
C1-H12: 1.089
C1-H13: 1.089
C1-H14: 1.088
C3-H15: 1.086
C3-H16: 1.086
C3-H17: 1.089
C4-H18: 1.087
C4-H19: 1.089

angle: value (degrees)
C1-C2-C3: 111.2
C1-C2-C4: 108.9
C1-C2-N9: 104.8
C3-C2-C4: 114.5
C3-C2-N9: 109.2
C4-C2-N9: 107.8
C2-C4-C5: 116.0
C4-C5-F6: 110.4
C4-C5-F7: 112.3
C4-C5-F8: 112.2
F6-C5-F7: 106.9
F6-C5-F8: 107.6
F7-C5-F8: 107.1
C2-N9-O10: 116.7

CC[C@@H](C#N)CC(C)=O:

bond: length (Å)
C1-C2: 1.520
C2-C3: 1.533
C3-C4: 1.467
C4#N5: 1.157
C3-C6: 1.527
C6-C7: 1.516
C7-C8: 1.505
C7=O9: 1.211
C1-H10: 1.088
C1-H11: 1.089
C1-H12: 1.090
C2-H13: 1.092
C2-H14: 1.089
C3-H15: 1.092
C6-H16: 1.092
C6-H17: 1.093
C8-H18: 1.090
C8-H19: 1.091
C8-H20: 1.085

angle: value (degrees)
C1-C2-C3: 112.7
C2-C3-C4: 110.3
C2-C3-C6: 112.4
C4-C3-C6: 109.4
C3-C4-N5: 178.5
C3-C6-C7: 112.7
C6-C7-C8: 116.0
C6-C7-O9: 121.7
C8-C7-O9: 122.3

CS[C@@H](Br)CC[S@@](C)=O:

bond: length (Å)
C1-S2: 1.798
S2-C3: 1.783
C3-Br4: 1.975
C3-C5: 1.523
C5-C6: 1.527
C6-S7: 1.807
S7-C8: 1.794
S7=O9: 1.486
C1-H10: 1.088
C1-H11: 1.087
C1-H12: 1.087
C3-H13: 1.085
C5-H14: 1.091
C5-H15: 1.091
C6-H16: 1.092
C6-H17: 1.091
C8-H18: 1.089
C8-H19: 1.087
C8-H20: 1.088

angle: value (degrees)
C1-S2-C3: 98.9
S2-C3-Br4: 112.0
S2-C3-C5: 111.0
Br4-C3-C5: 108.2
C3-C5-C6: 113.1
C5-C6-S7: 111.2
C6-S7-C8: 95.9
C6-S7-O9: 107.4
C8-S7-O9: 106.5